Computed deprotonation enthalpies (isolated molecules, 298.15 K, ±2 kJ/mol)

**O=C(NC[N+](=O)[O-])c1cccc(F)c1**

ion formed: atom, deprotonation enthalpy (kJ/mol)
O=C([N-]C[N+](=O)[O-])c1cccc(F)c1: N, 1401.0
O=C(N[CH-][N+](=O)[O-])c1cccc(F)c1: C, 1422.1

**O=C(NC[N+](=O)[O-])c1cccc(S)c1**

O=C(NC[N+](=O)[O-])c1cccc([S-])c1: S, 1373.6
O=C([N-]C[N+](=O)[O-])c1cccc(S)c1: N, 1404.1
O=C(N[CH-][N+](=O)[O-])c1cccc(S)c1: C, 1422.2

**O=C(NC[N+](=O)[O-])c1cccc([N+](=O)[O-])c1**

O=C([N-]C[N+](=O)[O-])c1cccc([N+](=O)[O-])c1: N, 1379.4
O=C(N[CH-][N+](=O)[O-])c1cccc([N+](=O)[O-])c1: C, 1405.6